# Effects of one substituent, computed (gas phase, 298.15 K, from a machine-learned potential, ±0.5 kcal/mol)

## Bond dissociation enthalpy

substituent: molecule; product; bond dissociation enthalpy (kcal/mol)
bromo: CC(C)(Br)CCN; CC(C)(Br)[CH]CN + [H]; 96.6
methylsulfonyl: CC(C)(CCN)S(C)(=O)=O; CC(C)([CH]CN)S(C)(=O)=O + [H]; 96.7
carbamoyl: CC(C)(CCN)C(N)=O; CC(C)([CH]CN)C(N)=O + [H]; 97.0
tert-butyl: CC(C)(C)C(C)(C)CCN; CC(C)(C)C(C)(C)[CH]CN + [H]; 98.1
acetoxy: CC(=O)OC(C)(C)CCN; CC(=O)OC(C)(C)[CH]CN + [H]; 98.6
vinyl: C=CC(C)(C)CCN; C=CC(C)(C)[CH]CN + [H]; 99.3
H: CC(C)CCN; CC(C)[CH]CN + [H]; 99.4
cyclopropyl: CC(C)(CCN)C1CC1; CC(C)([CH]CN)C1CC1 + [H]; 99.4
methyl: CC(C)(C)CCN; CC(C)(C)[CH]CN + [H]; 99.6
amino: CC(C)(N)CCN; CC(C)(N)[CH]CN + [H]; 100.1
ethynyl: C#CC(C)(C)CCN; C#CC(C)(C)[CH]CN + [H]; 100.4
methoxycarbonyl: COC(=O)C(C)(C)CCN; COC(=O)C(C)(C)[CH]CN + [H]; 100.6

substituent: molecule; product; bond dissociation enthalpy (kcal/mol)
carboxy: O=C(O)CNC(=O)c1cccc([N+](=O)[O-])c1; O=C(O)[CH]NC(=O)c1cccc([N+](=O)[O-])c1 + [H]; 84.4
carbamoyl: NC(=O)CNC(=O)c1cccc([N+](=O)[O-])c1; NC(=O)[CH]NC(=O)c1cccc([N+](=O)[O-])c1 + [H]; 84.6
methoxycarbonyl: COC(=O)CNC(=O)c1cccc([N+](=O)[O-])c1; COC(=O)[CH]NC(=O)c1cccc([N+](=O)[O-])c1 + [H]; 84.8
nitro: O=C(NC[N+](=O)[O-])c1cccc([N+](=O)[O-])c1; O=C(N[CH][N+](=O)[O-])c1cccc([N+](=O)[O-])c1 + [H]; 88.7
methylthio: CSCNC(=O)c1cccc([N+](=O)[O-])c1; CS[CH]NC(=O)c1cccc([N+](=O)[O-])c1 + [H]; 91.1
acetamido: CC(=O)NCNC(=O)c1cccc([N+](=O)[O-])c1; CC(=O)N[CH]NC(=O)c1cccc([N+](=O)[O-])c1 + [H]; 91.7
mercapto: O=C(NCS)c1cccc([N+](=O)[O-])c1; O=C(N[CH]S)c1cccc([N+](=O)[O-])c1 + [H]; 92.0
hydroxymethyl: O=C(NCCO)c1cccc([N+](=O)[O-])c1; O=C(N[CH]CO)c1cccc([N+](=O)[O-])c1 + [H]; 93.1
methylsulfonyl: CS(=O)(=O)CNC(=O)c1cccc([N+](=O)[O-])c1; CS(=O)(=O)[CH]NC(=O)c1cccc([N+](=O)[O-])c1 + [H]; 93.4
trifluoromethyl: O=C(NCC(F)(F)F)c1cccc([N+](=O)[O-])c1; O=C(N[CH]C(F)(F)F)c1cccc([N+](=O)[O-])c1 + [H]; 94.8
bromo: O=C(NCBr)c1cccc([N+](=O)[O-])c1; O=C(N[CH]Br)c1cccc([N+](=O)[O-])c1 + [H]; 95.4
fluoro: O=C(NCF)c1cccc([N+](=O)[O-])c1; O=C(N[CH]F)c1cccc([N+](=O)[O-])c1 + [H]; 98.6

## Deprotonation enthalpy

substituent: molecule; product; deprotonation enthalpy (kcal/mol)
nitro: O=[N+]([O-])CS(=O)(=O)NCC(F)(F)F; O=[N+]([O-])CS(=O)(=O)[N-]CC(F)(F)F; 323.3
cyano: N#CCS(=O)(=O)NCC(F)(F)F; N#CCS(=O)(=O)[N-]CC(F)(F)F; 324.4
hydroxymethyl: O=S(=O)(CCO)NCC(F)(F)F; O=S(=O)(CCO)[N-]CC(F)(F)F; 329.8
bromo: O=S(=O)(CBr)NCC(F)(F)F; O=S(=O)(CBr)[N-]CC(F)(F)F; 330.2
methoxycarbonyl: COC(=O)CS(=O)(=O)NCC(F)(F)F; COC(=O)CS(=O)(=O)[N-]CC(F)(F)F; 333.5
methoxy: COCS(=O)(=O)NCC(F)(F)F; COCS(=O)(=O)[N-]CC(F)(F)F; 334.1
methylthio: CSCS(=O)(=O)NCC(F)(F)F; CSCS(=O)(=O)[N-]CC(F)(F)F; 335.0
tert-butyl: CC(C)(C)CS(=O)(=O)NCC(F)(F)F; CC(C)(C)CS(=O)(=O)[N-]CC(F)(F)F; 335.7
isopropyl: CC(C)CS(=O)(=O)NCC(F)(F)F; CC(C)CS(=O)(=O)[N-]CC(F)(F)F; 336.0
ethyl: CCCS(=O)(=O)NCC(F)(F)F; CCCS(=O)(=O)[N-]CC(F)(F)F; 336.2
methyl: CCS(=O)(=O)NCC(F)(F)F; CCS(=O)(=O)[N-]CC(F)(F)F; 336.4
H: CS(=O)(=O)NCC(F)(F)F; CS(=O)(=O)[N-]CC(F)(F)F; 336.8